# Conformers (calculated, gas phase, atoms numbered as in the SMILES, hydrogens last, from a machine-learned potential, ±0.1 kcal/mol)

## COCNS(=O)(=O)[C@H]1C[C@H](C)[C@H](C=O)C1

conformer	shape	energy above the lowest (kcal/mol)
1	C1-O2-C3-N4 -177°; O2-C3-N4-S5 78°; C3-N4-S5-O6 177°; N4-S5-C8-C9 -176°; C10-C12-C13-O14 -100°	0.00
2	C1-O2-C3-N4 179°; O2-C3-N4-S5 -78°; C3-N4-S5-O6 -175°; N4-S5-C8-C9 66°; C10-C12-C13-O14 -97°	0.32
3	C1-O2-C3-N4 71°; O2-C3-N4-S5 -100°; C3-N4-S5-O6 5°; N4-S5-C8-C9 -177°; C10-C12-C13-O14 -99°	0.43
4	C1-O2-C3-N4 179°; O2-C3-N4-S5 77°; C3-N4-S5-O6 45°; N4-S5-C8-C9 178°; C10-C12-C13-O14 -116°	0.77
5	C1-O2-C3-N4 69°; O2-C3-N4-S5 -153°; C3-N4-S5-O6 -134°; N4-S5-C8-C9 180°; C10-C12-C13-O14 -100°	2.08

## COCNS(=O)(=O)[C@H]1C[C@H](C)[C@@H](C=O)C1

conformer	shape	energy above the lowest (kcal/mol)
1	C1-O2-C3-N4 -74°; O2-C3-N4-S5 100°; C3-N4-S5-O6 -139°; N4-S5-C8-C9 -176°; C10-C12-C13-O14 149°	0.00
2	C1-O2-C3-N4 -178°; O2-C3-N4-S5 86°; C3-N4-S5-O6 175°; N4-S5-C8-C9 77°; C10-C12-C13-O14 -115°	1.69
3	C1-O2-C3-N4 68°; O2-C3-N4-S5 -133°; C3-N4-S5-O6 -151°; N4-S5-C8-C9 64°; C10-C12-C13-O14 -115°	1.76
4	C1-O2-C3-N4 -72°; O2-C3-N4-S5 161°; C3-N4-S5-O6 129°; N4-S5-C8-C9 -60°; C10-C12-C13-O14 14°	2.91

## COCNS(=O)(=O)[C@H]1C[C@@H](C)[C@H](C=O)C1

conformer	shape	energy above the lowest (kcal/mol)
1	C1-O2-C3-N4 179°; O2-C3-N4-S5 -77°; C3-N4-S5-O6 -45°; N4-S5-C8-C9 60°; C10-C12-C13-O14 3°	0.00
2	C1-O2-C3-N4 72°; O2-C3-N4-S5 -99°; C3-N4-S5-O6 138°; N4-S5-C8-C9 -178°; C10-C12-C13-O14 -117°	0.38
3	C1-O2-C3-N4 69°; O2-C3-N4-S5 -153°; C3-N4-S5-O6 -138°; N4-S5-C8-C9 174°; C10-C12-C13-O14 -110°	1.46
4	C1-O2-C3-N4 70°; O2-C3-N4-S5 -156°; C3-N4-S5-O6 -12°; N4-S5-C8-C9 176°; C10-C12-C13-O14 -120°	1.71
5	C1-O2-C3-N4 -71°; O2-C3-N4-S5 160°; C3-N4-S5-O6 141°; N4-S5-C8-C9 65°; C10-C12-C13-O14 2°	2.44